Calculated bond dissociation enthalpy by substituent (isolated molecules, 298.15 K, machine-learned potential, ±2 kJ/mol)

substituent: molecule, product, bond dissociation enthalpy (kJ/mol)
chloro: CC(C)c1ccc(Cl)o1, CC(C)c1[c]cc(Cl)o1 + [H], 501.4
amino: CC(C)c1ccc(N)o1, CC(C)c1[c]cc(N)o1 + [H], 497.7
methoxy: COc1ccc(C(C)C)o1, COc1c[c]c(C(C)C)o1 + [H], 499.7
phenyl: CC(C)c1ccc(-c2ccccc2)o1, CC(C)c1[c]cc(-c2ccccc2)o1 + [H], 500.8
cyano: CC(C)c1ccc(C#N)o1, CC(C)c1[c]cc(C#N)o1 + [H], 504.2

diazomethyl: COCc1cccc(C=[N+]=[N-])c1, COCc1[c]c(C=[N+]=[N-])ccc1 + [H], 473.3
nitroamino: COCc1cccc(N[N+](=O)[O-])c1, COCc1[c]c(N[N+](=O)[O-])ccc1 + [H], 478.9
hydroperoxy: COCc1cccc(OO)c1, COCc1[c]c(OO)ccc1 + [H], 478.8
phosphono: COCc1cccc(P(=O)(O)O)c1, COCc1[c]c(P(=O)(O)O)ccc1 + [H], 473.6
trifluoromethoxy: COCc1cccc(OC(F)(F)F)c1, COCc1[c]c(OC(F)(F)F)ccc1 + [H], 477.2

4-chlorophenyl: FC(F)(F)NC(=S)Nc1ccc(Cl)cc1, [NH]C(F)(F)F + S=[C]Nc1ccc(Cl)cc1, 368.5
cyclopropyl: FC(F)(F)NC(=S)NC1CC1, [NH]C(F)(F)F + S=[C]NC1CC1, 382.1
nitro: O=[N+]([O-])NC(=S)NC(F)(F)F, O=[N+]([O-])N[C]=S + [NH]C(F)(F)F, 378.6
trifluoromethyl: FC(F)(F)NC(=S)NC(F)(F)F, [NH]C(F)(F)F + FC(F)(F)N[C]=S, 372.0
H: NC(=S)NC(F)(F)F, N[C]=S + [NH]C(F)(F)F, 384.5